Enthalpies of isomers (computed, gas phase, 298.15 K)

C4H7N3O (±0.8 kJ/mol):

isomer	enthalpy above the lowest of these (kJ/mol)
N/C=C\C=N/C(N)=O	39
N/C=C/C=N\C(N)=O	28
N/C=C/C=N/C(N)=O	15
N/C=C\C=N\C(N)=O	0

C11H24N2O3Si (±1.1 kJ/mol):

isomer	enthalpy above the lowest of these (kJ/mol)
C[Si](C)(C)[C@H](N)O[C@]1(CN)C[C@@H](O)[C@H](C=O)C1	3
C[Si](C)(C)[C@H](N)O[C@]1(CN)C[C@H](O)[C@@H](C=O)C1	2
C[Si](C)(C)[C@H](N)O[C@@]1(CN)C[C@H](O)[C@H](C=O)C1	0
C[Si](C)(C)[C@H](N)O[C@]1(CN)C[C@H](C=O)[C@H](O)C1	0

C8H15O2P (±0.9 kJ/mol):

isomer	enthalpy above the lowest of these (kJ/mol)
C=C[C@H](O)OC/C=C\P(C)C	3
C=C[C@H](O)OC/C=C/P(C)C	0

C9H14N4 (±1 kJ/mol):

isomer	enthalpy above the lowest of these (kJ/mol)
C#C[C@H]1C[C@H](NC)CN1[C@@H](N)C#N	5
C#C[C@H]1C[C@H](NC)CN1[C@H](N)C#N	1
C#C[C@H]1C[C@@H](NC)CN1[C@@H](N)C#N	1
C#C[C@H]1C[C@@H](NC)CN1[C@H](N)C#N	0

C10H15NO2S (±3 kJ/mol):

isomer	enthalpy above the lowest of these (kJ/mol)
CS[C@]1(CO)CC[C@@H]1Oc1ccc[nH]1	165
CC(C)(C)c1ccccc1S(N)(=O)=O	53
COc1ccc(C[C@](N)(O)SC)cc1	53
CC[C@]1(Oc2ccsn2)CCCCO1	51
CC(C)(C)c1ccc(S(C)(=O)=O)nc1	51
CS(=O)(=O)[C@H](CN)Cc1ccccc1	41
CS(=O)(=O)C[C@H](N)Cc1ccccc1	35
C[C@H](Cc1cccs1)OC(=O)CCN	0

C4H6F3NOS (±1.9 kJ/mol):

isomer	enthalpy above the lowest of these (kJ/mol)
C[S@](=O)[C@H]1N[C@@H]1C(F)(F)F	239
CS[N@]1C[C@H]1OC(F)(F)F	220
C[S@](=O)C(=N)CC(F)(F)F	152
CS/C=N/COC(F)(F)F	108
FC(F)(F)O[C@H]1CCSN1	97
CSC(=N)COC(F)(F)F	92
O=C(CS)NCC(F)(F)F	8
NC(=O)CSCC(F)(F)F	0